Calculated proton affinities (gas phase, 298.15 K, machine-learned potential, ±0.5 kcal/mol)

CC(=O)Nc1nc(C#N)c[nH]1

ion formed: atom, proton affinity (kcal/mol)
CC(=O)Nc1[nH]cc(C#N)[nH+]1: N, 213.4
CC(=[OH+])Nc1nc(C#N)c[nH]1: O, 193.7

CC(C)(C)c1cnc(C=O)nc1

CC(C)(C)c1cnc(C=O)[nH+]c1: N, 219.5
CC(C)(C)c1cnc(C=[OH+])nc1: O, 203.1

CC(=O)CC=CC(=O)CCO

CC(=O)CC=CC(=[OH+])CCO: O, 214.0
CC(=O)CC=CC(=O)CC[OH2+]: O, 208.8

O=C(C=CO)Cc1ccc(F)cc1

OC=CC(=[OH+])Cc1ccc(F)cc1: O, 206.0

CC(C)(C)CC(=O)OCF

CC(C)(C)CC(=[OH+])OCF: O, 195.0

NCc1cscc1S

[NH3+]Cc1cscc1S: N, 222.5

CSCC(=O)C=CCCN

CSCC(=O)C=CCC[NH3+]: N, 231.7
C[SH+]CC(=O)C=CCCN: S, 208.2